## Conformers (calculated, gas phase, atoms numbered as in the SMILES, hydrogens last, ±0.004 eV)

### C=C[C@@H]1Oc2c(C(=O)OC)ccnc2[C@]1(CN)[C@H](C)CC(=O)O

conformer: shape | relative energy (eV)
1: C1-C2-C3-O4 -132°; C5-C6-C7-O8 178°; C6-C7-O9-C10 180°; C14-C15-C16-N17 171°; C15-C16-N17-H35 65° | 0.000
2: C1-C2-C3-O4 -128°; C5-C6-C7-O8 176°; C6-C7-O9-C10 180°; C14-C15-C16-N17 171°; C15-C16-N17-H35 -176° | 0.034
3: C1-C2-C3-O4 6°; C5-C6-C7-O8 170°; C6-C7-O9-C10 -180°; C14-C15-C16-N17 45°; C15-C16-N17-H35 -167°; hydrogen bond O23-H···N13 1.79 Å | 0.063
4: C1-C2-C3-O4 -128°; C5-C6-C7-O8 -7°; C6-C7-O9-C10 179°; C14-C15-C16-N17 171°; C15-C16-N17-H35 -176° | 0.076
5: C1-C2-C3-O4 -121°; C5-C6-C7-O8 3°; C6-C7-O9-C10 -180°; C14-C15-C16-N17 43°; C15-C16-N17-H35 -58° | 0.083

### C=C[C@@H]1Oc2snc(O)c2[C@@H]1C(=O)O

1: C1-C2-C3-O4 -125°; N7-C8-O9-H19 -1°; C10-C11-C12-O13 -42°; C11-C12-O14-H21 179° | 0.000
2: C1-C2-C3-O4 7°; N7-C8-O9-H19 -1°; C10-C11-C12-O13 153°; C11-C12-O14-H21 -177° | 0.001
3: C1-C2-C3-O4 -125°; N7-C8-O9-H19 -1°; C10-C11-C12-O13 138°; C11-C12-O14-H21 -179° | 0.008
4: C1-C2-C3-O4 11°; N7-C8-O9-H19 -161°; C10-C11-C12-O13 18°; C11-C12-O14-H21 -176°; hydrogen bond O9-H···O13 1.97 Å | 0.043
5: C1-C2-C3-O4 -121°; N7-C8-O9-H19 -160°; C10-C11-C12-O13 14°; C11-C12-O14-H21 -177°; hydrogen bond O9-H···O13 1.99 Å | 0.045